Distorted molecules, computed positions (Å), relaxed positions (Å), forces (kcal/mol/Å, ±0.2) and work on the way back, half of force times distance (kcal/mol). Atoms in the order of the SMILES, hydrogens last

## C=CCC/C(=N\C)P(C)C

| atom | x (Å) | y (Å) | z (Å) | x0 (Å) | y0 (Å) | z0 (Å) | Fx (kcal/mol/Å) | Fy (kcal/mol/Å) | Fz (kcal/mol/Å) | work (kcal/mol) |
| --- | --- | --- | --- | --- | --- | --- | --- | --- | --- | --- |
| C1 | 3.517 | -0.949 | -2.027 | 3.545 | -0.966 | -1.993 | -57.1 | -73.4 | 31.4 | 0.4 |
| C2 | 2.488 | -1.449 | -1.242 | 2.518 | -1.410 | -1.271 | 41.8 | 59.1 | -35.3 | 2.3 |
| C3 | 1.755 | -0.545 | -0.290 | 1.745 | -0.573 | -0.302 | -30.0 | -18.5 | -12.5 | 0.5 |
| C4 | 0.215 | -0.406 | -0.695 | 0.269 | -0.448 | -0.706 | 59.8 | -23.3 | 3.1 | 2.1 |
| C5 | -0.491 | 0.345 | 0.319 | -0.506 | 0.346 | 0.326 | -31.9 | 14.3 | 36.3 | 0.4 |
| N6 | -0.566 | 1.622 | 0.445 | -0.524 | 1.615 | 0.450 | 5.6 | -22.9 | -3.2 | 0.2 |
| C7 | 0.172 | 2.419 | -0.493 | 0.217 | 2.460 | -0.472 | 8.8 | 54.1 | 17.4 | 1.5 |
| P8 | -1.329 | -0.732 | 1.620 | -1.357 | -0.683 | 1.588 | -9.1 | 18.0 | -31.9 | 1.1 |
| C9 | -2.170 | 0.594 | 2.495 | -2.227 | 0.596 | 2.556 | -36.9 | 20.5 | 49.2 | 2.6 |
| C10 | -2.797 | -1.272 | 0.556 | -2.753 | -1.293 | 0.549 | 25.2 | -40.2 | 18.6 | 0.9 |
| H11 | 3.827 | 0.035 | -1.927 | 3.894 | 0.055 | -1.899 | 14.0 | 36.3 | 2.4 | 0.9 |
| H12 | 4.009 | -1.633 | -2.702 | 4.068 | -1.609 | -2.687 | 3.6 | 5.3 | -3.8 | 0.1 |
| H13 | 2.119 | -2.444 | -1.396 | 2.191 | -2.439 | -1.387 | -0.1 | -9.2 | 2.8 | 0.0 |
| H14 | 2.162 | 0.442 | -0.187 | 2.193 | 0.419 | -0.230 | 11.4 | 9.9 | -7.3 | 0.2 |
| H15 | 1.808 | -0.982 | 0.686 | 1.788 | -1.020 | 0.694 | -4.4 | -7.0 | 18.2 | 0.2 |
| H16 | 0.221 | 0.057 | -1.650 | 0.192 | 0.009 | -1.693 | -6.8 | 6.8 | -21.8 | 0.4 |
| H17 | -0.160 | -1.415 | -0.758 | -0.159 | -1.449 | -0.784 | -6.8 | -6.7 | -5.3 | 0.2 |
| H18 | 0.657 | 1.970 | -1.327 | 0.670 | 1.944 | -1.320 | 1.6 | -16.8 | -17.4 | 0.2 |
| H19 | -0.443 | 3.270 | -0.836 | -0.458 | 3.229 | -0.846 | 0.2 | -12.6 | -0.4 | 0.3 |
| H20 | 0.988 | 2.944 | 0.052 | 1.003 | 2.968 | 0.087 | -9.1 | -9.2 | -1.1 | -0.2 |
| H21 | -2.790 | 1.297 | 1.870 | -2.758 | 1.293 | 1.912 | 21.7 | -16.6 | 7.3 | 0.5 |
| H22 | -1.486 | 1.224 | 3.170 | -1.507 | 1.155 | 3.150 | -23.6 | -25.3 | -23.3 | 1.4 |
| H23 | -2.953 | 0.041 | 3.148 | -2.925 | 0.100 | 3.230 | 29.9 | 21.8 | -14.6 | 0.5 |
| H24 | -2.396 | -1.919 | -0.238 | -2.387 | -1.973 | -0.219 | -3.3 | -0.8 | 6.4 | 0.1 |
| H25 | -3.334 | -0.504 | 0.060 | -3.292 | -0.471 | 0.078 | -11.9 | 22.5 | -0.9 | 0.1 |
| H26 | -3.444 | -1.908 | 1.208 | -3.439 | -1.851 | 1.186 | 7.5 | 13.8 | -14.2 | 0.6 |

Sum of the work: 17.2 kcal/mol. Energy above the relaxed shape: 17.3 kcal/mol

## CCCSSCC(=O)O

| atom | x (Å) | y (Å) | z (Å) | x0 (Å) | y0 (Å) | z0 (Å) | Fx (kcal/mol/Å) | Fy (kcal/mol/Å) | Fz (kcal/mol/Å) | work (kcal/mol) |
| --- | --- | --- | --- | --- | --- | --- | --- | --- | --- | --- |
| C1 | -0.611 | -0.158 | 2.850 | -0.562 | -0.213 | 2.853 | 22.5 | -90.9 | 31.5 | 3.1 |
| C2 | -1.171 | 0.392 | 1.580 | -1.175 | 0.344 | 1.576 | -57.5 | -54.7 | -42.6 | 1.5 |
| C3 | -0.189 | 1.204 | 0.781 | -0.173 | 1.189 | 0.812 | -23.8 | 53.1 | 23.4 | -0.2 |
| S4 | -0.875 | 1.989 | -0.780 | -0.800 | 1.855 | -0.760 | 12.3 | -42.5 | 13.6 | 3.4 |
| S5 | -1.320 | 0.207 | -1.787 | -1.358 | 0.223 | -1.831 | -4.2 | 19.1 | -1.6 | 0.3 |
| C6 | 0.178 | -0.197 | -2.714 | 0.140 | -0.219 | -2.727 | -61.0 | -33.2 | -21.9 | 1.7 |
| C7 | 1.168 | -0.920 | -1.923 | 1.182 | -0.948 | -1.915 | 50.9 | -11.5 | -16.0 | 0.5 |
| O8 | 1.164 | -1.295 | -0.798 | 1.100 | -1.284 | -0.766 | -20.3 | -3.8 | 34.1 | 1.2 |
| O9 | 2.264 | -1.143 | -2.686 | 2.268 | -1.195 | -2.676 | 26.0 | -13.5 | 4.1 | 0.4 |
| H10 | 0.327 | -0.906 | 2.650 | 0.295 | -0.846 | 2.621 | -47.0 | 44.3 | 8.5 | 2.0 |
| H11 | -1.381 | -0.891 | 3.428 | -1.284 | -0.814 | 3.402 | 36.7 | 44.2 | -32.1 | 3.9 |
| H12 | -0.287 | 0.608 | 3.551 | -0.221 | 0.587 | 3.512 | 0.6 | 0.2 | 0.5 | 0.0 |
| H13 | -2.106 | 0.951 | 1.826 | -2.057 | 0.946 | 1.802 | 18.2 | -0.6 | -8.6 | 0.6 |
| H14 | -1.578 | -0.532 | 0.909 | -1.498 | -0.477 | 0.935 | 24.2 | 47.7 | 33.1 | 2.7 |
| H15 | 0.085 | 2.050 | 1.447 | 0.085 | 2.093 | 1.370 | -5.8 | 1.9 | -13.2 | 0.5 |
| H16 | 0.739 | 0.733 | 0.641 | 0.739 | 0.630 | 0.620 | 21.4 | -23.7 | -17.7 | 1.4 |
| H17 | -0.165 | -0.847 | -3.601 | -0.165 | -0.870 | -3.548 | 10.3 | 14.2 | 32.7 | 0.7 |
| H18 | 0.560 | 0.643 | -3.198 | 0.590 | 0.669 | -3.168 | 20.2 | 34.1 | -10.5 | 0.6 |
| H19 | 2.921 | -1.623 | -2.112 | 2.894 | -1.669 | -2.113 | -23.8 | 15.8 | -17.6 | 0.0 |

Sum of the work: 24.2 kcal/mol. Energy above the relaxed shape: 25.7 kcal/mol

## COC(CF)(CCF)OC

| atom | x (Å) | y (Å) | z (Å) | x0 (Å) | y0 (Å) | z0 (Å) | Fx (kcal/mol/Å) | Fy (kcal/mol/Å) | Fz (kcal/mol/Å) | work (kcal/mol) |
| --- | --- | --- | --- | --- | --- | --- | --- | --- | --- | --- |
| C1 | -0.854 | -2.129 | 0.404 | -0.881 | -2.118 | 0.413 | -28.4 | 42.4 | 6.9 | 0.6 |
| O2 | -0.285 | -1.102 | -0.403 | -0.316 | -1.098 | -0.400 | -8.5 | -15.0 | 0.7 | 0.1 |
| C3 | 0.002 | 0.091 | 0.245 | -0.003 | 0.096 | 0.261 | 0.9 | -8.4 | 32.6 | 0.2 |
| C4 | 0.850 | -0.119 | 1.519 | 0.858 | -0.126 | 1.502 | -0.4 | -32.9 | -21.4 | 0.3 |
| F5 | 1.895 | -0.975 | 1.196 | 1.915 | -0.969 | 1.213 | 6.3 | -1.4 | 2.3 | 0.1 |
| C6 | 0.628 | 0.936 | -0.784 | 0.663 | 0.979 | -0.785 | 52.2 | 62.9 | -13.7 | 2.3 |
| C7 | 1.995 | 0.462 | -1.308 | 1.991 | 0.459 | -1.292 | -8.7 | -18.8 | -4.1 | 0.0 |
| F8 | 2.435 | 1.271 | -2.373 | 2.394 | 1.273 | -2.346 | -13.5 | -9.6 | 11.5 | 0.4 |
| O9 | -1.098 | 0.711 | 0.838 | -1.145 | 0.706 | 0.819 | -48.3 | 6.8 | -19.0 | 1.3 |
| C10 | -2.174 | 1.094 | -0.094 | -2.138 | 1.108 | -0.112 | 36.3 | 4.3 | -11.5 | 0.8 |
| H11 | -1.691 | -1.730 | 1.011 | -1.704 | -1.732 | 1.014 | 11.0 | -2.8 | -4.7 | -0.1 |
| H12 | -1.257 | -2.850 | -0.235 | -1.256 | -2.874 | -0.269 | -11.3 | -22.3 | -26.4 | 0.7 |
| H13 | -0.151 | -2.592 | 1.025 | -0.128 | -2.565 | 1.061 | 28.5 | -12.2 | 22.5 | 0.6 |
| H14 | 1.270 | 0.781 | 1.881 | 1.257 | 0.826 | 1.848 | 5.7 | 23.1 | 6.8 | 0.4 |
| H15 | 0.268 | -0.618 | 2.293 | 0.260 | -0.578 | 2.290 | -3.1 | 5.0 | -2.2 | 0.1 |
| H16 | 0.793 | 1.976 | -0.379 | 0.793 | 1.977 | -0.364 | -5.6 | -22.4 | -2.4 | 0.0 |
| H17 | 0.005 | 1.100 | -1.645 | -0.006 | 1.055 | -1.642 | -11.4 | -8.4 | -7.5 | 0.2 |
| H18 | 2.781 | 0.499 | -0.563 | 2.771 | 0.496 | -0.537 | -1.3 | 1.0 | 3.2 | 0.0 |
| H19 | 1.877 | -0.589 | -1.645 | 1.898 | -0.557 | -1.668 | 7.2 | 16.8 | -2.5 | 0.4 |
| H20 | -2.359 | 0.300 | -0.851 | -2.340 | 0.316 | -0.833 | 1.7 | 9.2 | 16.3 | 0.2 |
| H21 | -3.056 | 1.321 | 0.487 | -3.033 | 1.308 | 0.468 | -0.1 | -3.6 | 4.2 | 0.0 |
| H22 | -1.842 | 2.011 | -0.636 | -1.845 | 2.015 | -0.641 | -9.2 | -13.8 | 8.4 | 0.0 |

Sum of the work: 8.7 kcal/mol. Energy above the relaxed shape: 8.7 kcal/mol